# Computed geometry (isolated molecules, Å, at the energy minimum)

38
C15H18N4O
H -3.0323 -3.9996 -2.5546
C 0.3930 2.6267 0.8556
C 3.3300 2.0075 3.9468
C -1.9734 -2.6431 -1.4938
C -2.9391 -0.3176 -1.6195
C -0.4846 0.6325 -0.3705
H 0.6352 0.5020 1.4031
H 5.4152 2.2683 0.6449
H -0.1079 3.1817 0.0627
N -3.1519 -3.1198 -2.0772
H 1.3668 2.9217 3.7841
O 4.2932 1.6474 3.0653
C -0.9679 -3.5358 -1.1151
C 0.1847 -3.0687 -0.5042
N 1.8036 3.0211 0.8608
C 3.8038 1.9495 1.8109
C -1.8234 -1.2721 -1.2431
H 4.8296 0.7335 0.5783
N -4.1877 -0.9760 -1.9986
H -0.0418 2.9529 1.8016
H -4.6644 -1.2880 -1.1612
N 4.5762 1.7061 0.6774
H 1.2629 -1.3437 0.1844
C 2.5707 2.5109 1.9139
H -0.9468 1.3145 -1.0778
H 2.2479 2.7772 -0.0157
C -3.9219 -2.1311 -2.8183
H -3.3873 -1.7811 -3.7096
H -1.0987 -4.5934 -1.3064
H -3.1532 0.3520 -0.7867
H -2.6220 0.3153 -2.4537
C -0.6529 -0.8085 -0.6225
H 0.9636 -3.7656 -0.2279
C 0.1862 1.1553 0.6616
C 0.3495 -1.7112 -0.2616
H 3.5451 1.8240 4.9830
H -4.8579 -2.5889 -3.1310
C 2.2578 2.5440 3.3146

Structure: Nc1occc1NC/C=C/c1cccc2c1CNCN2